# Computed acidities (gas phase, 298.15 K, ±2 kJ/mol)

## NS(=O)(=O)c1ncccc1Oc1nccc2ccccc12

ion formed	atom	deprotonation enthalpy (kJ/mol)
[NH-]S(=O)(=O)c1ncccc1Oc1nccc2ccccc12	N	1429.7

## O=CCC=CS

ion formed	atom	deprotonation enthalpy (kJ/mol)
O=CCC=C[S-]	S	1398.6
O=C[CH-]C=CS	C	1438.9